# Computed reaction enthalpies from bond strengths (isolated molecules, 298.15 K, bond dissociation enthalpies in kJ/mol, machine-learned potential, ±3 kJ/mol)

CC(=O)COc1cccc(Br)c1 + S (hydrogen sulfide) → CC(=O)S + COc1cccc(Br)c1: ΔH -4.0 kJ/mol
  broken: C-C in CC(=O)COc1cccc(Br)c1 335.6, S-H in S (hydrogen sulfide) 380.5
  formed: C-S in CC(=O)S 310.1, C-H in COc1cccc(Br)c1 410.0

CC(=O)COc1cccc(C(F)(F)F)c1 + ClCl (chlorine) → O=C(CCl)COc1cccc(C(F)(F)F)c1 + Cl (hydrogen chloride): ΔH -99.1 kJ/mol
  broken: C-H in CC(=O)COc1cccc(C(F)(F)F)c1 401.4, Cl-Cl in ClCl (chlorine) 242.0
  formed: C-Cl in O=C(CCl)COc1cccc(C(F)(F)F)c1 311.4, H-Cl in Cl (hydrogen chloride) 431.1